**Effects of one substituent, computed (isolated molecules, 298.15 K, ±0.5 kcal/mol)**

Bond dissociation enthalpy:

substituent,molecule,product,bond dissociation enthalpy (kcal/mol)
aminomethyl,NCCNC(=O)c1ccccc1,NCCNC(=O)c1c[c]ccc1 + [H],112.7
tert-butyl,CC(C)(C)CNC(=O)c1ccccc1,CC(C)(C)CNC(=O)c1c[c]ccc1 + [H],112.7
methyl,CCNC(=O)c1ccccc1,CCNC(=O)c1c[c]ccc1 + [H],112.7
acetyl,CC(=O)CNC(=O)c1ccccc1,CC(=O)CNC(=O)c1c[c]ccc1 + [H],112.8
hydroxy,O=C(NCO)c1ccccc1,O=C(NCO)c1c[c]ccc1 + [H],112.9

substituent,molecule,product,bond dissociation enthalpy (kcal/mol)
methyl,CC(NC(=O)c1ccccc1)C(F)(F)F,CC([N]C(=O)c1ccccc1)C(F)(F)F + [H],107.0
tert-butyl,CC(C)(C)C(NC(=O)c1ccccc1)C(F)(F)F,CC(C)(C)C([N]C(=O)c1ccccc1)C(F)(F)F + [H],107.2
bromo,O=C(NC(Br)C(F)(F)F)c1ccccc1,O=C([N]C(Br)C(F)(F)F)c1ccccc1 + [H],107.4
methylsulfonyl,CS(=O)(=O)C(NC(=O)c1ccccc1)C(F)(F)F,CS(=O)(=O)C([N]C(=O)c1ccccc1)C(F)(F)F + [H],108.7
hydroxy,O=C(NC(O)C(F)(F)F)c1ccccc1,O=C([N]C(O)C(F)(F)F)c1ccccc1 + [H],109.0

Proton affinity:

substituent,molecule,product,proton affinity (kcal/mol)
bromo,CC(=O)SCBr,CC(=[OH+])SCBr,193.5
dihydroxyboryl,CC(=O)SCB(O)O,CC(=[OH+])SCB(O)O,197.1
fluoromethyl,CC(=O)SCCF,CC(=[OH+])SCCF,201.1
methoxy,COCSC(C)=O,COCSC(C)=[OH+],203.9
2-furyl,CC(=O)SCc1ccco1,CC(=[OH+])SCc1ccco1,205.6